**Reaction enthalpies from bond strengths (computed, isolated molecules, 298.15 K, bond dissociation enthalpies in kJ/mol, ±3 kJ/mol)**

C=CC(CC(=O)O)OCC=CCC(=O)O + methane (C) → C=CC(C)OCC=CCC(=O)O + acetic acid (CC(=O)O): ΔH 9.5 kJ/mol
  broken: C-C in C=CC(CC(=O)O)OCC=CCC(=O)O 295.5, C-H in methane (C) 438.0
  formed: C-C in C=CC(C)OCC=CCC(=O)O 311.4, C-H in acetic acid (CC(=O)O) 412.6